**Computed enthalpies of homolysis (gas phase, 298.15 K, machine-learned potential, ±0.6 kcal/mol)**

N#CC(COc1ccccc1)c1ccc(N)cc1

| bond | radicals formed | enthalpy of homolysis (kcal/mol) |
| --- | --- | --- |
| C-C | [C]#N + Nc1ccc([CH]COc2ccccc2)cc1 | 107.2 |
| C-C | N#C[CH]c1ccc(N)cc1 + [CH2]Oc1ccccc1 | 67.1 |
| C-O | [CH2]C(C#N)c1ccc(N)cc1 + phenoxy radical, [O]c1ccccc1 | 68.3 |
| C-O | N#CC(C[O])c1ccc(N)cc1 + phenyl radical, [c]1ccccc1 | 101.9 |
| C-C | N#C[CH]COc1ccccc1 + Nc1cc[c]cc1 | 97.0 |
| C-N | N#CC(COc1ccccc1)c1cc[c]cc1 + amino radical, [NH2] | 104.9 |
| C-H | N#C[C](COc1ccccc1)c1ccc(N)cc1 + hydrogen atom, [H] | 80.7 |
| C-H | N#CC([CH]Oc1ccccc1)c1ccc(N)cc1 + hydrogen atom, [H] | 97.1 |
| C-H | N#CC(COc1[c]cccc1)c1ccc(N)cc1 + hydrogen atom, [H] | 112.6 |
| C-H | N#CC(COc1c[c]ccc1)c1ccc(N)cc1 + hydrogen atom, [H] | 112.5 |
| C-H | N#CC(COc1cc[c]cc1)c1ccc(N)cc1 + hydrogen atom, [H] | 113.7 |
| C-H | N#CC(COc1ccccc1)c1[c]cc(N)cc1 + hydrogen atom, [H] | 112.6 |
| C-H | N#CC(COc1ccccc1)c1c[c]c(N)cc1 + hydrogen atom, [H] | 113.5 |
| N-H | N#CC(COc1ccccc1)c1ccc([NH])cc1 + hydrogen atom, [H] | 91.7 |

N#CC(CS)B(O)O

| bond | radicals formed | enthalpy of homolysis (kcal/mol) |
| --- | --- | --- |
| C-C | [C]#N + OB(O)[CH]CS | 115.5 |
| C-C | N#C[CH]B(O)O + [CH2]S | 72.9 |
| C-S | [CH2]C(C#N)B(O)O + sulfanyl radical, [SH] | 75.4 |
| C-B | N#C[CH]CS + O[B]O | 97.6 |
| B-O | N#CC([B]O)CS + hydroxyl radical, [OH] | 152.5 |
| C-H | N#C[C](CS)B(O)O + hydrogen atom, [H] | 87.8 |
| C-H | N#CC([CH]S)B(O)O + hydrogen atom, [H] | 95.0 |
| S-H | N#CC(C[S])B(O)O + hydrogen atom, [H] | 88.3 |
| O-H | N#CC(CS)B([O])O + hydrogen atom, [H] | 118.6 |

N#CC(CS)c1ccc(C(F)(F)F)cc1

| bond | radicals formed | enthalpy of homolysis (kcal/mol) |
| --- | --- | --- |
| C-C | [C]#N + FC(F)(F)c1ccc([CH]CS)cc1 | 105.6 |
| C-C | N#C[CH]c1ccc(C(F)(F)F)cc1 + [CH2]S | 65.6 |
| C-S | [CH2]C(C#N)c1ccc(C(F)(F)F)cc1 + sulfanyl radical, [SH] | 76.6 |
| C-C | N#C[CH]CS + FC(F)(F)c1cc[c]cc1 | 93.9 |
| C-C | N#CC(CS)c1cc[c]cc1 + F[C](F)F | 110.2 |
| C-F | N#CC(CS)c1ccc([C](F)F)cc1 + fluorine atom, [F] | 118.7 |
| C-H | N#C[C](CS)c1ccc(C(F)(F)F)cc1 + hydrogen atom, [H] | 82.0 |
| C-H | N#CC([CH]S)c1ccc(C(F)(F)F)cc1 + hydrogen atom, [H] | 95.1 |
| S-H | N#CC(C[S])c1ccc(C(F)(F)F)cc1 + hydrogen atom, [H] | 88.1 |
| C-H | N#CC(CS)c1[c]cc(C(F)(F)F)cc1 + hydrogen atom, [H] | 113.4 |
| C-H | N#CC(CS)c1c[c]c(C(F)(F)F)cc1 + hydrogen atom, [H] | 114.5 |

N#CC(CS)c1ccc(N)cc1

| bond | radicals formed | enthalpy of homolysis (kcal/mol) |
| --- | --- | --- |
| C-C | [C]#N + Nc1ccc([CH]CS)cc1 | 106.2 |
| C-C | N#C[CH]c1ccc(N)cc1 + [CH2]S | 63.5 |
| C-S | [CH2]C(C#N)c1ccc(N)cc1 + sulfanyl radical, [SH] | 76.9 |
| C-C | N#C[CH]CS + Nc1cc[c]cc1 | 95.9 |
| C-N | N#CC(CS)c1cc[c]cc1 + amino radical, [NH2] | 105.0 |
| C-H | N#C[C](CS)c1ccc(N)cc1 + hydrogen atom, [H] | 80.1 |
| C-H | N#CC([CH]S)c1ccc(N)cc1 + hydrogen atom, [H] | 95.1 |
| S-H | N#CC(C[S])c1ccc(N)cc1 + hydrogen atom, [H] | 88.1 |
| C-H | N#CC(CS)c1[c]cc(N)cc1 + hydrogen atom, [H] | 112.7 |
| C-H | N#CC(CS)c1c[c]c(N)cc1 + hydrogen atom, [H] | 113.5 |
| N-H | N#CC(CS)c1ccc([NH])cc1 + hydrogen atom, [H] | 92.0 |

N#CC(C[N+](=O)[O-])C(=O)O

| bond | radicals formed | enthalpy of homolysis (kcal/mol) |
| --- | --- | --- |
| C-C | [C]#N + O=C(O)[CH]C[N+](=O)[O-] | 108.3 |
| C-C | N#C[CH]C(=O)O + [CH2][N+](=O)[O-] | 76.4 |
| C-C | N#C[CH]C[N+](=O)[O-] + O=[C]O | 80.6 |
| C-O | N#CC([C]=O)C[N+](=O)[O-] + hydroxyl radical, [OH] | 110.8 |
| C-H | N#C[C](C[N+](=O)[O-])C(=O)O + hydrogen atom, [H] | 88.6 |
| C-H | N#CC([CH][N+](=O)[O-])C(=O)O + hydrogen atom, [H] | 101.4 |
| O-H | N#CC(C[N+](=O)[O-])C([O])=O + hydrogen atom, [H] | 112.9 |
| C-N | [CH2]C(C#N)C(=O)O + O=[N+][O-] | 59.4 |

N#CC(Cc1ccc(F)cc1)C(=O)O

| bond | radicals formed | enthalpy of homolysis (kcal/mol) |
| --- | --- | --- |
| C-C | [C]#N + O=C(O)[CH]Cc1ccc(F)cc1 | 109.3 |
| C-C | N#C[CH]C(=O)O + [CH2]c1ccc(F)cc1 | 68.1 |
| C-C | [CH2]C(C#N)C(=O)O + Fc1cc[c]cc1 | 105.7 |
| C-F | N#CC(Cc1cc[c]cc1)C(=O)O + fluorine atom, [F] | 126.6 |
| C-C | N#C[CH]Cc1ccc(F)cc1 + O=[C]O | 81.0 |
| C-O | N#CC([C]=O)Cc1ccc(F)cc1 + hydroxyl radical, [OH] | 110.0 |
| C-H | N#C[C](Cc1ccc(F)cc1)C(=O)O + hydrogen atom, [H] | 86.7 |
| C-H | N#CC([CH]c1ccc(F)cc1)C(=O)O + hydrogen atom, [H] | 90.7 |
| C-H | N#CC(Cc1[c]cc(F)cc1)C(=O)O + hydrogen atom, [H] | 112.9 |
| C-H | N#CC(Cc1c[c]c(F)cc1)C(=O)O + hydrogen atom, [H] | 115.3 |
| O-H | N#CC(Cc1ccc(F)cc1)C([O])=O + hydrogen atom, [H] | 111.0 |